Acidities (calculated, gas phase, 298.15 K, ±0.02 eV)

NCCCCCCC(F)(F)F

ion formed	atom	deprotonation enthalpy (eV)
[NH-]CCCCCCC(F)(F)F	N	16.993

O=C(CS)NCS

ion formed	atom	deprotonation enthalpy (eV)
O=C(C[S-])NCS	S	14.600
O=C(CS)NC[S-]	S	14.686
O=C(CS)[N-]CS	N	14.922
O=C([CH-]S)NCS	C	15.410

COC(=O)CC(C)(C)C#N

ion formed	atom	deprotonation enthalpy (eV)
COC(=O)[CH-]C(C)(C)C#N	C	15.521